Computed bond dissociation enthalpies (isolated molecules, 298.15 K, machine-learned potential, ±2 kJ/mol)

CC(C)(C)c1nc(O)co1

| bond | radicals formed | bond dissociation enthalpy (kJ/mol) |
| --- | --- | --- |
| C-H | CC(C)(C)c1nc(O)[c]o1 + [H] (hydrogen atom) | 514.7 |
| C-O | CC(C)(C)c1n[c]co1 + [OH] (hydroxyl radical) | 492.0 |
| C-C | C[C](C)C (tert-butyl radical) + Oc1co[c]n1 | 461.6 |
| C-H | [CH2]C(C)(C)c1nc(O)co1 + [H] (hydrogen atom) | 430.1 |
| O-H | CC(C)(C)c1nc([O])co1 + [H] (hydrogen atom) | 340.9 |
| C-C | [CH3] (methyl radical) + C[C](C)c1nc(O)co1 | 306.0 |

CC(C)(C)c1nc(S(C)(=O)=O)co1

| bond | radicals formed | bond dissociation enthalpy (kJ/mol) |
| --- | --- | --- |
| C-H | CC(C)(C)c1nc(S(C)(=O)=O)[c]o1 + [H] (hydrogen atom) | 515.2 |
| C-C | C[C](C)C (tert-butyl radical) + CS(=O)(=O)c1co[c]n1 | 469.3 |
| C-H | [CH2]S(=O)(=O)c1coc(C(C)(C)C)n1 + [H] (hydrogen atom) | 438.4 |
| C-H | [CH2]C(C)(C)c1nc(S(C)(=O)=O)co1 + [H] (hydrogen atom) | 431.0 |
| C-S | CC(C)(C)c1n[c]co1 + C[S](=O)=O | 363.3 |
| C-C | [CH3] (methyl radical) + C[C](C)c1nc(S(C)(=O)=O)co1 | 315.3 |
| C-S | CC(C)(C)c1nc([S](=O)=O)co1 + [CH3] (methyl radical) | 309.2 |

CC(C)c1coc(Br)n1

| bond | radicals formed | bond dissociation enthalpy (kJ/mol) |
| --- | --- | --- |
| C-H | CC(C)c1[c]oc(Br)n1 + [H] (hydrogen atom) | 509.3 |
| C-C | C[CH]C (isopropyl radical) + Brc1n[c]co1 | 461.7 |
| C-H | [CH2]C(C)c1coc(Br)n1 + [H] (hydrogen atom) | 429.7 |
| C-H | C[C](C)c1coc(Br)n1 + [H] (hydrogen atom) | 361.0 |
| C-Br | CC(C)c1co[c]n1 + [Br] (bromine atom) | 350.9 |
| C-C | [CH3] (methyl radical) + C[CH]c1coc(Br)n1 | 326.4 |

CC(C)c1coc(C(C)C)n1

| bond | radicals formed | bond dissociation enthalpy (kJ/mol) |
| --- | --- | --- |
| C-H | CC(C)c1[c]oc(C(C)C)n1 + [H] (hydrogen atom) | 505.7 |
| C-C | CC(C)c1co[c]n1 + C[CH]C (isopropyl radical) | 462.5 |
| C-C | C[CH]C (isopropyl radical) + CC(C)c1n[c]co1 | 457.1 |
| C-H | [CH2]C(C)c1coc(C(C)C)n1 + [H] (hydrogen atom) | 429.9 |
| C-H | [CH2]C(C)c1nc(C(C)C)co1 + [H] (hydrogen atom) | 429.9 |
| C-H | C[C](C)c1coc(C(C)C)n1 + [H] (hydrogen atom) | 360.3 |
| C-H | C[C](C)c1nc(C(C)C)co1 + [H] (hydrogen atom) | 352.8 |
| C-C | [CH3] (methyl radical) + C[CH]c1coc(C(C)C)n1 | 324.8 |
| C-C | C[CH]c1nc(C(C)C)co1 + [CH3] (methyl radical) | 318.7 |

CC(C)c1coc(C(F)(F)F)n1

| bond | radicals formed | bond dissociation enthalpy (kJ/mol) |
| --- | --- | --- |
| C-H | CC(C)c1[c]oc(C(F)(F)F)n1 + [H] (hydrogen atom) | 510.3 |
| C-F | CC(C)c1coc([C](F)F)n1 + [F] (fluorine atom) | 494.3 |
| C-C | CC(C)c1co[c]n1 + F[C](F)F | 463.8 |
| C-C | C[CH]C (isopropyl radical) + FC(F)(F)c1n[c]co1 | 463.7 |
| C-H | [CH2]C(C)c1coc(C(F)(F)F)n1 + [H] (hydrogen atom) | 430.8 |
| C-H | C[C](C)c1coc(C(F)(F)F)n1 + [H] (hydrogen atom) | 362.8 |
| C-C | [CH3] (methyl radical) + C[CH]c1coc(C(F)(F)F)n1 | 328.6 |

CC(C)c1coc(C=O)n1

| bond | radicals formed | bond dissociation enthalpy (kJ/mol) |
| --- | --- | --- |
| C-H | CC(C)c1[c]oc(C=O)n1 + [H] (hydrogen atom) | 507.4 |
| C-C | C[CH]C (isopropyl radical) + O=Cc1n[c]co1 | 460.8 |
| C-C | CC(C)c1co[c]n1 + [CH]=O (formyl radical) | 427.5 |
| C-H | [CH2]C(C)c1coc(C=O)n1 + [H] (hydrogen atom) | 427.2 |
| C-H | CC(C)c1coc([C]=O)n1 + [H] (hydrogen atom) | 388.9 |
| C-H | C[C](C)c1coc(C=O)n1 + [H] (hydrogen atom) | 363.9 |
| C-C | [CH3] (methyl radical) + C[CH]c1coc(C=O)n1 | 329.3 |

CC(C)c1coc(CN)n1

| bond | radicals formed | bond dissociation enthalpy (kJ/mol) |
| --- | --- | --- |
| C-H | CC(C)c1[c]oc(CN)n1 + [H] (hydrogen atom) | 506.4 |
| C-C | C[CH]C (isopropyl radical) + NCc1n[c]co1 | 457.7 |
| C-C | CC(C)c1co[c]n1 + [CH2]N | 437.2 |
| C-H | [CH2]C(C)c1coc(CN)n1 + [H] (hydrogen atom) | 429.3 |
| N-H | CC(C)c1coc(C[NH])n1 + [H] (hydrogen atom) | 421.5 |
| C-H | C[C](C)c1coc(CN)n1 + [H] (hydrogen atom) | 365.7 |
| C-H | CC(C)c1coc([CH]N)n1 + [H] (hydrogen atom) | 331.5 |
| C-C | [CH3] (methyl radical) + C[CH]c1coc(CN)n1 | 324.9 |
| C-N | [CH2]c1nc(C(C)C)co1 + [NH2] (amino radical) | 306.6 |

CC(C)c1coc(Cl)n1

| bond | radicals formed | bond dissociation enthalpy (kJ/mol) |
| --- | --- | --- |
| C-H | CC(C)c1[c]oc(Cl)n1 + [H] (hydrogen atom) | 509.6 |
| C-C | C[CH]C (isopropyl radical) + Clc1n[c]co1 | 461.8 |
| C-H | [CH2]C(C)c1coc(Cl)n1 + [H] (hydrogen atom) | 430.6 |
| C-Cl | CC(C)c1co[c]n1 + [Cl] (chlorine atom) | 415.2 |
| C-H | C[C](C)c1coc(Cl)n1 + [H] (hydrogen atom) | 360.8 |
| C-C | [CH3] (methyl radical) + C[CH]c1coc(Cl)n1 | 326.1 |